Distorted molecules: calculated positions (Å), displacements from the relaxed shape (Å), forces (kcal/mol/Å, ±0.2) and work on the way back, half of force times distance (kcal/mol); atoms in the order of the SMILES, hydrogens last

## O=[N+]([O-])c1ccnc(CCl)n1

O1: at (-3.250, -1.120, -0.560); moved by (-0.002, -0.003, -0.027); force (11.1, 8.1, 2.7); work (0.1)
N2: at (-2.596, -0.140, -0.199); moved by (0.005, -0.001, -0.013); force (-21.5, 12.1, 5.3); work (0.1)
O3: at (-3.062, 0.953, 0.098); moved by (-0.016, 0.003, -0.006); force (7.0, -12.8, -4.0); work (0.1)
C4: at (-1.135, -0.304, -0.105); moved by (-0.012, 0.026, 0.014); force (18.7, -46.1, -15.6); work (0.8)
C5: at (-0.579, -1.574, -0.398); moved by (0.018, 0.005, -0.014); force (-42.6, 20.7, 1.6); work (0.3)
C6: at (0.782, -1.641, -0.271); moved by (-0.004, 0.014, 0.002); force (16.6, -28.7, -3.2); work (0.2)
N7: at (1.540, -0.610, 0.049); moved by (-0.001, -0.004, -0.004); force (0.3, 21.0, 1.3); work (0.0)
C8: at (0.885, 0.547, 0.243); moved by (-0.015, 0.003, -0.025); force (51.1, 3.9, 22.2); work (0.7)
C9: at (1.766, 1.752, 0.607); moved by (0.035, 0.010, 0.011); force (-60.3, -6.8, -20.9); work (1.2)
Cl10: at (2.179, 2.554, -0.896); moved by (-0.003, -0.021, 0.020); force (7.2, 9.8, -15.8); work (0.3)
N11: at (-0.411, 0.728, 0.222); moved by (0.012, -0.002, 0.018); force (-26.0, 17.5, -1.4); work (0.2)
H12: at (-1.213, -2.412, -0.689); moved by (0.005, 0.005, -0.040); force (7.5, 8.1, 3.9); work (0.0)
H13: at (1.299, -2.595, -0.416); moved by (-0.005, -0.007, 0.032); force (-4.1, 8.1, -0.2); work (0.0)
H14: at (2.649, 1.474, 1.076); moved by (0.000, 0.028, -0.012); force (31.8, -13.6, 20.0); work (0.3)
H15: at (1.166, 2.455, 1.176); moved by (0.004, 0.010, -0.018); force (3.1, -1.2, 4.1); work (0.0)

Sum of the work: 4.4 kcal/mol. Energy above the relaxed shape: 4.4 kcal/mol

## CC(=O)NCSSCC(C)C

C1: at (-2.275, 3.607, 1.427); moved by (0.004, 0.021, -0.038); force (13.5, -17.5, 39.2); work (0.9)
C2: at (-1.846, 2.243, 2.045); moved by (0.033, -0.012, -0.003); force (5.1, 47.4, -57.7); work (0.1)
O3: at (-2.244, 1.870, 3.095); moved by (0.036, 0.021, -0.025); force (-16.0, -21.2, 50.9); work (1.1)
N4: at (-0.952, 1.558, 1.277); moved by (0.017, 0.004, -0.020); force (12.9, -17.7, 13.8); work (0.1)
C5: at (-0.601, 0.210, 1.627); moved by (0.031, 0.004, -0.008); force (-45.5, 4.2, 2.5); work (0.7)
S6: at (-1.717, -1.030, 0.837); moved by (-0.012, 0.016, -0.004); force (6.6, -0.7, -1.4); work (0.0)
S7: at (-1.389, -0.680, -1.140); moved by (0.007, -0.017, -0.006); force (-10.3, 13.7, -0.9); work (0.1)
C8: at (-0.063, -1.787, -1.610); moved by (0.013, 0.036, -0.012); force (-11.7, -39.3, -7.0); work (0.7)
C9: at (1.281, -1.576, -0.937); moved by (0.000, 0.034, 0.002); force (0.1, -37.4, 2.2); work (0.6)
C10: at (1.872, -0.254, -1.274); moved by (-0.005, -0.003, 0.003); force (5.6, 8.2, 11.1); work (0.0)
C11: at (2.228, -2.729, -1.373); moved by (0.008, 0.004, -0.006); force (-33.6, -7.1, 12.7); work (0.2)
H12: at (-1.451, 4.323, 1.583); moved by (0.010, 0.028, -0.003); force (-8.7, -5.4, -4.8); work (0.1)
H13: at (-2.494, 3.487, 0.388); moved by (0.012, -0.018, -0.016); force (-5.2, 3.5, -14.6); work (-0.1)
H14: at (-3.139, 3.912, 2.026); moved by (0.009, -0.042, 0.026); force (3.6, 2.7, -10.7); work (0.2)
H15: at (-0.839, 1.832, 0.328); moved by (0.001, 0.006, -0.009); force (1.8, 2.7, -11.6); work (-0.1)
H16: at (-0.793, 0.056, 2.681); moved by (-0.007, -0.017, -0.022); force (-0.4, 3.8, 5.6); work (0.1)
H17: at (0.390, -0.042, 1.417); moved by (-0.012, -0.043, 0.043); force (34.7, -3.2, -12.0); work (0.4)
H18: at (-0.451, -2.829, -1.385); moved by (-0.008, 0.000, 0.017); force (12.9, 24.6, -6.9); work (0.1)
H19: at (-0.010, -1.708, -2.729); moved by (-0.015, -0.007, -0.047); force (1.9, 1.7, 20.3); work (0.5)
H20: at (1.134, -1.693, 0.152); moved by (-0.003, -0.010, 0.010); force (-0.4, 4.5, -8.2); work (0.1)
H21: at (1.202, 0.544, -1.012); moved by (-0.015, -0.020, -0.032); force (-4.3, 11.3, 7.8); work (0.2)
H22: at (2.025, -0.164, -2.320); moved by (-0.019, 0.003, 0.033); force (4.2, -1.1, -26.4); work (0.5)
H23: at (2.837, -0.112, -0.804); moved by (0.002, 0.002, -0.027); force (2.9, 2.9, 5.6); work (0.1)
H24: at (1.801, -3.735, -1.117); moved by (-0.015, -0.025, -0.017); force (7.4, 20.9, -3.3); work (0.3)
H25: at (3.155, -2.610, -0.850); moved by (-0.039, 0.017, 0.042); force (15.5, -1.6, 0.2); work (0.3)
H26: at (2.350, -2.695, -2.446); moved by (-0.021, 0.018, 0.003); force (7.5, 0.2, -6.5); work (0.1)

Sum of the work: 7.5 kcal/mol. Energy above the relaxed shape: 7.5 kcal/mol